Geometry (calculated, isolated molecules, Å, at the energy minimum)

44
C14H22NO4PS2
H -0.28 1.45 3.80
C 1.72 -0.33 -0.43
C -0.36 -2.00 2.31
O -1.72 2.71 1.98
O -0.77 -0.59 -4.26
C -2.44 0.99 -0.53
H -0.14 -1.36 -0.33
H 4.19 -1.09 0.90
H -3.74 2.17 2.86
C 2.46 0.78 -0.39
C 4.12 -1.66 -0.03
H -3.53 0.96 -0.46
H 0.50 3.60 -2.81
H 4.57 -2.64 0.11
S -0.05 -1.02 -3.11
C -0.32 0.46 0.81
C 0.24 2.61 -2.51
H -2.24 -0.96 -1.42
H 0.09 1.47 0.77
C -0.48 0.39 3.73
O -3.49 1.39 2.34
C 0.20 -0.33 -0.42
H 4.62 -1.14 -0.83
S 2.39 -1.96 -0.41
H -2.42 0.36 -2.58
H -0.12 -2.48 3.26
C -0.03 1.49 -2.17
H 1.99 1.75 -0.37
C -0.43 0.15 -1.76
C -2.30 1.67 1.78
H 3.54 0.76 -0.37
H 2.13 -1.48 -3.02
C -1.85 0.59 0.83
H 1.69 -0.57 -4.41
N 1.52 -0.79 -3.44
O -0.24 -2.32 -2.56
H -2.31 -0.35 1.14
P 0.45 -0.35 2.32
H -0.09 -0.09 4.63
H -1.55 0.22 3.69
H -2.15 2.02 -0.75
H 0.04 -2.62 1.52
C -1.97 0.08 -1.63
H -1.45 -1.95 2.23

Structure: C#C[C@]1(S(N)(=O)=O)CC[C@H](C(=O)O)[C@@H](P(C)C)[C@@H]1C(=C)SC

32
C14H13NO2S2
H 1.77 1.27 0.90
H -3.85 -1.79 -0.77
O 0.61 -0.24 -0.58
H -0.38 3.19 -2.26
H -1.79 -3.22 3.01
N -1.04 -1.83 -1.32
C 1.02 -2.57 -0.28
H 2.36 3.47 1.85
C 0.38 -2.69 1.11
C 1.75 3.42 0.96
C 1.42 2.18 0.43
H 0.93 -3.53 -0.79
H 0.80 -1.53 -2.16
C -1.11 -2.59 1.02
S -3.61 -2.61 1.52
C -2.01 -2.89 2.01
S 1.08 -1.54 2.36
H 0.21 5.42 -1.30
C 0.27 0.81 -1.35
H 0.66 -3.66 1.52
C 0.21 3.27 -1.36
H 1.58 5.54 0.75
H 2.07 -2.33 -0.19
H 0.47 -0.45 1.90
O -0.27 0.70 -2.42
H -1.50 -1.22 -1.98
C 0.65 2.11 -0.73
C -3.12 -2.08 -0.03
C -1.76 -2.13 -0.16
C 0.34 -1.55 -1.18
C 0.55 4.51 -0.82
C 1.32 4.58 0.34

Structure: O=C(O[C@H]1C[C@@H](S)c2cscc2N1)c1ccccc1

47
C12H24BN5O4Si
H -2.30 0.98 0.18
N 2.61 1.49 -3.64
H -0.41 3.23 -1.38
O 2.03 -0.29 3.69
H 1.95 0.29 -0.11
H 3.56 1.28 -3.90
C 1.17 0.89 0.35
N -0.33 0.62 -1.61
C -1.32 1.24 0.58
B -0.21 -3.06 2.57
H -0.59 -0.90 2.65
C -1.18 2.77 0.61
C 0.58 0.85 -2.62
H -0.26 -5.00 2.56
C -1.24 3.49 -0.73
O 0.91 -3.10 3.35
H -1.34 0.89 1.61
H -0.25 3.04 1.12
Si -0.46 -1.48 0.22
H 1.51 0.44 4.07
H 0.89 -3.46 -0.24
H 1.92 -2.15 0.37
C 2.07 0.72 -2.67
H 1.33 1.93 0.05
H -2.16 3.27 -1.26
H -1.97 -1.84 2.10
H 1.38 -2.13 -1.30
H -2.83 -1.55 -0.57
C -0.88 -1.75 2.04
H -2.08 -3.14 -0.51
H -1.98 3.14 1.25
N -1.39 1.02 -3.52
N 2.01 -0.18 2.30
C -1.91 -2.09 -0.78
C -1.53 0.73 -2.25
N -0.05 1.10 -3.75
H -1.20 4.57 -0.57
C 1.08 -2.38 -0.29
H -1.73 -2.06 -1.86
O -0.76 -4.26 2.21
C 1.31 0.77 1.83
H 1.29 -2.24 3.55
O 2.72 -0.03 -1.96
H -2.47 0.61 -1.77
C -0.22 0.42 -0.13
H 0.78 1.46 2.50
H 1.98 1.87 -4.34

Structure: CCC[C@](C/C=N/O)(n1cnnc1C(N)=O)[Si](C)(C)CB(O)O

47
C12H24BN5O4Si
H -2.20 -3.69 1.89
C 2.24 1.07 -3.35
H -2.03 2.36 0.52
H 2.37 1.99 -3.93
H -3.46 -0.91 -0.61
H 1.68 0.37 -3.97
N 0.51 -2.53 2.44
O -1.39 0.46 2.55
H 1.05 -0.74 -1.87
H -1.19 -1.30 -2.56
H 0.17 1.53 1.68
H -0.51 -1.94 4.37
H 1.80 -2.25 -0.45
H 2.37 -0.18 -0.85
H -3.11 -0.37 1.02
C 2.24 1.37 1.26
C 0.41 0.20 -0.02
C 1.37 0.08 -1.21
C -1.44 -0.25 -2.48
O 2.61 3.47 0.64
H 3.37 4.06 0.67
H -1.22 -3.87 -0.17
H 0.53 1.78 -2.25
C -0.80 -0.53 2.94
N -0.91 -1.04 4.18
H 3.22 0.64 -3.16
O -2.60 -2.84 1.69
B -2.23 -2.31 0.48
C 1.30 -2.13 0.49
H -1.63 -0.67 4.77
H 2.06 2.10 -1.47
H -0.79 0.32 -3.14
C 0.82 1.44 0.81
N 3.12 2.29 1.21
Si -1.43 0.29 -0.68
H 0.67 2.33 0.21
C 0.12 -1.33 2.08
N 1.26 -3.05 1.43
H -3.03 2.14 -0.92
C 1.51 1.35 -2.04
C -2.67 -0.85 0.14
H -1.39 2.76 -1.08
H 2.62 0.46 1.71
O -1.50 -3.00 -0.45
C -2.01 2.06 -0.52
N 0.59 -1.02 0.83
H -2.47 -0.14 -2.85

Structure: CCC[C@](C/C=N\O)(n1cnnc1C(N)=O)[Si](C)(C)CB(O)O

19
C6H10N2O
H 1.50 -1.72 1.40
C -0.57 0.26 -1.53
H -1.07 -0.52 -2.10
H -2.11 1.71 -0.92
C 0.54 -0.31 -0.66
C 1.04 -2.25 0.57
N -0.52 1.48 0.45
H 1.45 -0.53 -1.23
H 1.82 -2.53 -0.14
H -2.13 0.18 -0.02
H 1.07 0.39 1.34
N -1.32 2.33 2.65
C 0.78 0.79 0.37
C -1.49 0.92 -0.51
O 0.04 -1.49 -0.07
H -0.17 1.01 -2.21
H 1.55 1.49 0.04
C -0.95 1.92 1.63
H 0.56 -3.15 0.95

Structure: CO[C@H]1CCN(C#N)C1

23
C7H14O2
H 1.85 0.79 3.48
H -0.73 -0.70 -4.82
H -2.17 -1.61 -3.10
C -0.73 1.34 -0.01
H 1.62 -0.83 4.14
C -1.58 -0.27 -1.47
H 0.98 -1.66 1.86
H -2.60 0.05 -1.24
H 1.36 -0.21 -0.12
H 0.24 0.06 3.51
C 1.30 -0.15 3.36
C 1.54 -0.73 1.97
O -0.69 0.81 -1.30
C -0.73 -0.28 -3.83
C -1.51 -0.78 -2.88
H 1.67 1.17 0.95
H -0.07 0.55 -3.63
H 2.59 -0.97 1.84
H -1.76 1.57 0.28
O -0.27 0.46 0.97
C 1.13 0.21 0.86
H -1.33 -1.08 -0.78
H -0.13 2.24 -0.04

Structure: C=CCOCOCCC